**Calculated acidities (gas phase, 298.15 K, from a machine-learned potential, ±2 kJ/mol)**

CS(=O)(=O)CC(=O)CCO:

ion formed	atom	deprotonation enthalpy (kJ/mol)
CS(=O)(=O)[CH-]C(=O)CCO	C	1392
CS(=O)(=O)CC(=O)[CH-]CO	C	1430
CS(=O)(=O)CC(=O)CC[O-]	O	1474
[CH2-]S(=O)(=O)CC(=O)CCO	C	1482

CS(=O)(=O)CC(=O)CCc1ccccc1:

ion formed	atom	deprotonation enthalpy (kJ/mol)
CS(=O)(=O)[CH-]C(=O)CCc1ccccc1	C	1412
CS(=O)(=O)CC(=O)[CH-]Cc1ccccc1	C	1447
[CH2-]S(=O)(=O)CC(=O)CCc1ccccc1	C	1508